# Effects of one substituent (computed, gas phase, 298.15 K, machine-learned potential, ±0.6 kcal/mol)

## Bond dissociation enthalpy

| substituent | molecule | product | bond dissociation enthalpy (kcal/mol) |
| --- | --- | --- | --- |
| trifluoromethyl | O=C(CF)c1cccc(C(F)(F)F)c1 | O=C(CF)c1c[c]cc(C(F)(F)F)c1 + [H] | 113.5 |
| methylsulfonyl | CS(=O)(=O)c1cccc(C(=O)CF)c1 | CS(=O)(=O)c1c[c]cc(C(=O)CF)c1 + [H] | 113.4 |
| H | O=C(CF)c1ccccc1 | O=C(CF)c1c[c]ccc1 + [H] | 112.9 |
| cyclopropyl | O=C(CF)c1cccc(C2CC2)c1 | O=C(CF)c1c[c]cc(C2CC2)c1 + [H] | 112.9 |
| methylthio | CSc1cccc(C(=O)CF)c1 | CSc1c[c]cc(C(=O)CF)c1 + [H] | 113.0 |
| phenyl | O=C(CF)c1cccc(-c2ccccc2)c1 | O=C(CF)c1c[c]cc(-c2ccccc2)c1 + [H] | 112.8 |
| formyl | O=Cc1cccc(C(=O)CF)c1 | O=Cc1c[c]cc(C(=O)CF)c1 + [H] | 113.2 |
| tert-butyl | CC(C)(C)c1cccc(C(=O)CF)c1 | CC(C)(C)c1c[c]cc(C(=O)CF)c1 + [H] | 112.5 |

## Proton affinity

| substituent | molecule | product | proton affinity (kcal/mol) |
| --- | --- | --- | --- |
| dimethylamino | CN(C)c1csc(N(C)C)n1 | CN(C)c1csc(N(C)C)[nH+]1 | 232.0 |
| fluoro | CN(C)c1nc(F)cs1 | CN(C)c1[nH+]c(F)cs1 | 220.0 |
| cyclopropyl | CN(C)c1nc(C2CC2)cs1 | CN(C)c1[nH+]c(C2CC2)cs1 | 232.0 |
| mercapto | CN(C)c1nc(S)cs1 | CN(C)c1[nH+]c(S)cs1 | 227.6 |
| tert-butyl | CN(C)c1nc(C(C)(C)C)cs1 | CN(C)c1[nH+]c(C(C)(C)C)cs1 | 233.5 |
| isopropyl | CC(C)c1csc(N(C)C)n1 | CC(C)c1csc(N(C)C)[nH+]1 | 232.9 |
| ethyl | CCc1csc(N(C)C)n1 | CCc1csc(N(C)C)[nH+]1 | 232.9 |
| phenyl | CN(C)c1nc(-c2ccccc2)cs1 | CN(C)c1[nH+]c(-c2ccccc2)cs1 | 232.0 |